Calculated positions (Å) and forces (eV/Å, ±0.009), distorted molecules. Atoms in the order of the SMILES, hydrogens last

# C=C/C=C(\[SiH3])C(=O)[Si](C)(C)C

Energy above the relaxed shape: 0.369 eV

27
positions, forces
C -2.227 -1.937 -2.532 1.683 -0.323 1.315
C -1.439 -2.258 -1.439 -1.443 -0.277 -1.684
C -0.719 -1.252 -0.722 0.412 -0.077 0.682
C 0.046 -1.446 0.391 -0.272 -0.021 -0.595
Si 0.389 -3.066 1.281 0.790 1.342 1.281
C 0.710 -0.280 0.996 0.414 -0.209 0.926
O 1.388 -0.490 2.019 -0.289 0.181 -0.580
Si 0.589 1.548 0.415 0.154 0.267 0.773
C 1.620 2.512 1.649 -0.979 -0.338 0.429
C -1.190 2.132 0.509 0.884 0.800 -3.890
C 1.315 1.719 -1.271 -0.490 0.697 -1.575
H -2.217 -0.917 -2.921 -0.235 -0.307 0.185
H -2.713 -2.715 -3.097 -0.194 0.059 -0.005
H -1.368 -3.304 -1.109 -0.102 0.582 -0.155
H -0.821 -0.249 -1.115 -0.007 0.154 -0.067
H 1.841 -3.330 1.316 -0.063 -0.070 -0.182
H -0.055 -2.965 2.701 -0.036 -0.038 -0.349
H -0.307 -4.111 0.652 -0.680 -1.156 -0.701
H 1.191 2.391 2.661 0.229 -0.020 -0.434
H 2.629 2.151 1.676 0.534 -0.143 0.021
H 1.613 3.570 1.430 0.057 0.315 -0.181
H -1.197 3.220 0.217 -0.090 -0.923 0.490
H -1.805 1.615 -0.275 0.397 0.390 0.775
H -1.608 1.988 1.430 -1.135 -0.265 2.402
H 1.337 2.801 -1.591 -0.157 -1.003 0.306
H 0.749 1.148 -2.054 0.426 0.546 0.629
H 2.344 1.382 -1.334 0.191 -0.166 0.183

# CNC(=O)[C@@H](N)F

Energy above the relaxed shape: 1.354 eV

14
positions, forces
C 0.661 -0.201 -2.230 0.254 2.248 -2.820
N 0.460 -0.368 -0.899 1.019 -11.789 3.021
C 0.039 0.354 0.044 -0.913 3.490 1.215
O -0.146 1.531 -0.220 -0.743 1.901 0.856
C -0.155 -0.162 1.471 0.065 -0.288 -0.180
N -1.252 0.483 2.070 0.025 -0.029 -0.106
F -0.367 -1.550 1.411 0.004 -0.050 -0.027
H 1.077 -1.055 -2.756 -0.042 -0.106 0.463
H 1.353 0.634 -2.297 0.089 0.194 -0.745
H -0.275 0.094 -2.702 0.024 0.082 -0.383
H 0.442 -1.523 -0.560 0.152 4.317 -1.224
H 0.781 -0.059 2.021 0.017 0.010 -0.020
H -1.504 1.311 1.549 0.013 0.023 -0.042
H -1.112 0.702 3.041 0.039 -0.003 -0.007

# COCc1cc(Cl)n[nH]1

Energy above the relaxed shape: 2.901 eV

16
positions, forces
C 1.435 1.529 0.653 -2.568 8.783 0.108
O 0.232 1.447 1.277 1.566 -0.830 4.336
C -0.728 1.064 0.492 -6.286 1.587 -1.539
C -0.732 -0.280 -0.053 3.823 -2.223 -2.100
C -0.734 -0.727 -1.375 1.023 -5.472 5.908
C -0.578 -2.237 -1.122 1.407 1.776 -2.552
Cl -0.524 -3.423 -2.434 -0.248 0.694 1.013
N -0.018 -2.493 0.032 -0.427 -0.320 -0.483
N -0.049 -1.307 0.609 -0.782 2.838 3.947
H 2.136 1.918 1.301 1.431 0.498 1.742
H 1.233 2.453 -0.051 1.060 -1.759 0.265
H 1.787 0.781 0.196 2.145 -6.087 -3.630
H -1.742 1.132 1.038 1.459 0.127 -0.195
H -0.887 1.854 -0.301 0.201 -1.006 -0.025
H -1.321 -0.521 -2.102 -3.392 2.255 -4.943
H 0.215 -1.153 1.623 -0.413 -0.860 -1.851

# COC[C@@H](O)/C=C/C(N)=O

Energy above the relaxed shape: 1.327 eV

21
positions, forces
C -2.322 2.595 1.068 -0.005 0.002 0.011
O -1.716 2.246 -0.161 0.025 -0.028 -0.018
C -0.467 1.601 0.001 0.003 0.032 0.029
C -0.659 0.115 0.290 -0.015 -0.046 -0.008
O -1.477 -0.453 -0.711 0.031 -0.019 0.010
C 0.659 -0.576 0.341 -0.099 0.164 0.120
C 1.046 -1.515 -0.520 0.810 -0.111 0.383
C 2.394 -2.130 -0.388 4.230 1.470 4.241
N 2.668 -3.084 -1.318 0.335 0.842 1.210
O 3.358 -1.746 0.640 -5.394 -2.267 -5.891
H -2.545 1.719 1.681 -0.002 -0.005 0.002
H -1.677 3.269 1.637 -0.001 -0.001 0.003
H -3.251 3.103 0.830 0.000 0.003 0.001
H 0.119 2.078 0.794 -0.001 -0.007 -0.013
H 0.059 1.706 -0.946 0.008 0.008 -0.015
H -1.140 0.002 1.272 0.024 -0.001 -0.016
H -2.144 0.211 -0.915 -0.017 0.014 -0.011
H 1.346 -0.283 1.127 0.043 -0.026 -0.005
H 0.385 -1.838 -1.312 0.059 -0.067 -0.037
H 1.979 -3.384 -1.980 -0.097 0.049 -0.008
H 3.545 -3.568 -1.262 0.063 -0.008 0.011

# C[S@@](=O)C1(C)OCCO1

Energy above the relaxed shape: 0.188 eV

19
positions, forces
C -2.121 -0.203 1.199 -1.471 0.215 -2.577
S -0.915 -1.314 0.486 0.149 -0.247 -0.230
O -1.326 -1.552 -0.938 0.096 0.242 0.611
C 0.506 -0.072 0.386 -1.076 0.352 -0.281
C 0.935 0.389 1.746 -0.432 -1.522 0.672
O 1.507 -0.697 -0.295 0.698 -0.451 0.378
C 1.333 -0.474 -1.677 0.321 0.128 -0.581
C 0.446 0.769 -1.765 -0.807 -0.940 -0.139
O 0.068 1.007 -0.402 0.269 0.266 0.074
H -3.097 -0.724 1.113 0.631 0.163 0.232
H -1.922 0.068 2.185 0.437 0.253 1.621
H -2.195 0.696 0.540 0.231 -0.626 0.519
H 1.832 0.944 1.617 0.754 0.454 0.081
H 0.163 1.007 2.172 -0.141 0.278 0.143
H 1.105 -0.490 2.434 -0.071 0.902 -0.795
H 0.878 -1.326 -2.148 -0.329 -0.338 -0.084
H 2.324 -0.343 -2.094 0.122 0.205 -0.082
H 0.969 1.616 -2.178 0.092 0.438 0.149
H -0.466 0.546 -2.351 0.527 0.229 0.289

# N#CC[C@@H]1CN1c1ccc(F)cc1

Energy above the relaxed shape: 10.284 eV

22
positions, forces
N -2.511 -1.235 -2.969 5.857 1.977 -0.864
C -1.383 -0.782 -3.138 -5.617 -0.226 0.399
C -0.087 0.051 -3.188 -5.495 -4.261 7.202
C 0.129 0.516 -1.783 -0.451 3.773 3.876
C 1.577 0.731 -1.262 7.658 11.728 -3.919
N 0.931 -0.189 -0.863 -9.866 -13.966 9.417
C 0.352 -0.295 0.677 -5.404 -1.369 -7.337
C 1.072 -0.021 1.687 12.247 0.184 4.316
C 0.997 -0.150 3.061 -10.402 -0.587 -4.553
C -0.651 -0.276 3.183 5.298 0.619 5.793
F -1.101 -0.210 4.548 0.531 -0.102 -2.358
C -1.553 -0.477 2.244 17.101 1.387 -6.359
C -1.016 -0.614 0.910 -0.578 1.283 -1.033
H -0.050 0.804 -3.741 -0.209 5.866 -5.432
H 0.480 -0.713 -3.384 4.523 -3.407 -1.281
H -0.649 1.275 -0.946 1.869 -2.028 -3.724
H 2.386 0.377 -1.890 0.649 0.942 -0.505
H 1.851 1.615 -0.581 -0.492 -0.874 -1.201
H 2.387 -0.079 1.367 -3.586 0.809 0.572
H 1.507 0.067 3.889 2.358 0.714 2.647
H -2.368 -0.590 2.421 -17.045 -2.266 3.563
H -1.762 -0.716 0.075 1.053 -0.197 0.781